# Geometry and vibrations, calculated (gas phase, Å, at the energy minimum)

## COC(=O)c1cnncc1C(O)O, C7H8N2O4

Frequencies (harmonic, cm-1): 48, 101, 107, 128, 157, 167, 194, 244, 285, 318, 330, 340, 386, 420, 526, 566, 596, 682, 711, 720, 756, 821, 832, 881, 936, 966, 1008, 1030, 1069, 1108, 1150, 1162, 1186, 1209, 1233, 1269, 1306, 1322, 1342, 1353, 1443, 1480, 1489, 1498, 1505, 1506, 1614, 1617, 1768, 3057, 3073, 3160, 3185, 3193, 3208, 3650, 3823
Zero-point energy: 99.0 kcal/mol
Entropy at 298.15 K (vibrations below 60 cm^-1 counted as 60): 448.8 J/(mol K)
Rotational constants (GHz): 1.041, 0.763, 0.495

21
COC(=O)c1cnncc1C(O)O
C 0.718 -0.796 0.313
C -0.669 -0.391 -0.049
H 1.466 2.710 -0.635
C -1.625 -1.374 -0.315
O 0.840 2.003 -0.818
C -1.094 0.927 -0.084
O 0.274 2.251 1.425
H 3.159 -1.527 -0.217
C 2.437 -2.322 -0.056
O 1.388 -0.260 1.166
N -3.318 0.143 -0.608
H -2.853 2.119 -0.431
H 2.619 -3.154 -0.725
H 2.475 -2.642 0.982
C -2.444 1.118 -0.376
N -2.903 -1.121 -0.577
O 1.117 -1.856 -0.380
H -0.781 3.034 -0.060
H 0.746 1.428 1.629
C -0.199 2.128 0.125
H -1.353 -2.419 -0.309

## CC(=O)O[C@H](OC(F)(F)F)c1ccccc1, C10H9F3O3

Frequencies (harmonic, cm-1): 18, 30, 35, 51, 59, 88, 98, 165, 212, 235, 280, 310, 322, 407, 434, 462, 516, 552, 592, 619, 626, 634, 640, 682, 702, 709, 779, 862, 875, 903, 942, 969, 993, 995, 1011, 1019, 1048, 1051, 1074, 1096, 1130, 1176, 1201, 1207, 1247, 1253, 1284, 1322, 1330, 1359, 1375, 1414, 1434, 1480, 1487, 1497, 1537, 1639, 1658, 1805, 3067, 3124, 3143, 3184, 3185, 3190, 3198, 3206, 3212
Zero-point energy: 113.6 kcal/mol
Entropy at 298.15 K (vibrations below 60 cm^-1 counted as 60): 517.6 J/(mol K)
Rotational constants (GHz): 0.675, 0.397, 0.297

25
CC(=O)O[C@H](OC(F)(F)F)c1ccccc1
C -2.571 -1.329 -1.195
H 2.325 2.688 -2.499
H 2.692 0.959 -2.264
C -2.187 -2.655 -1.034
O 0.154 2.368 -1.166
H 3.242 2.130 -1.075
C 0.130 0.486 0.710
C 1.159 1.726 -1.012
H -2.107 0.723 -0.739
C -1.823 -0.313 -0.610
O 1.277 0.727 -0.104
C -0.304 -1.955 0.298
C -1.054 -2.966 -0.287
H -3.451 -1.085 -1.772
O 0.634 0.089 1.971
H -0.446 1.405 0.791
C 0.832 1.084 2.855
C -0.692 -0.627 0.137
H -0.756 -3.997 -0.159
H -2.768 -3.445 -1.487
H 0.572 -2.191 0.885
F 1.614 2.054 2.377
C 2.439 1.894 -1.770
F 1.402 0.569 3.926
F -0.315 1.662 3.222